Vibrations of CN(C=O)C[C@H]1CO1, C5H9NO2, computed (gas phase, harmonic)

Vibrational wavenumbers, cm⁻¹: 64, 100, 146, 174, 258, 299, 332, 361, 400, 621, 662, 764, 863, 894, 946, 993, 1028, 1082, 1102, 1107, 1162, 1165, 1171, 1236, 1296, 1332, 1402, 1419, 1444, 1452, 1468, 1483, 1492, 1538, 1546, 1746, 2990, 3035, 3047, 3109, 3112, 3126, 3133, 3142, 3225
Zero-point energy: 374 kJ/mol
Entropy at 298.15 K (vibrations below 60 cm^-1 counted as 60): 375.9 J/(mol K)
Rotational constants (GHz): 2.997, 1.737, 1.381